Conformers of CN(C)[C@H]1O[C@H]([Si](C)(C)C)[C@@H]1OCc1nncnc1N, calculated (isolated molecules, atoms numbered as in the SMILES, hydrogens last, machine-learned potential, ±0.4 kJ/mol)

| conformer | shape | ΔE (kJ/mol) |
| --- | --- | --- |
| 1 | C1-N2-C4-O5 75°; O5-C6-Si7-C8 -177°; C6-C11-O12-C13 162°; C11-O12-C13-C14 60°; O12-C13-C14-N15 -119°; hydrogen bond N20-H···O12 2.27 Å | 0.00 |
| 2 | C1-N2-C4-O5 -46°; O5-C6-Si7-C8 -49°; C6-C11-O12-C13 -170°; C11-O12-C13-C14 -70°; O12-C13-C14-N15 -79°; hydrogen bond N20-H···N2 2.05 Å | 7.83 |
| 3 | C1-N2-C4-O5 -180°; O5-C6-Si7-C8 67°; C6-C11-O12-C13 172°; C11-O12-C13-C14 75°; O12-C13-C14-N15 -131°; hydrogen bond N20-H···O12 2.15 Å | 10.56 |
| 4 | C1-N2-C4-O5 77°; O5-C6-Si7-C8 71°; C6-C11-O12-C13 -175°; C11-O12-C13-C14 -162°; O12-C13-C14-N15 133°; hydrogen bond N20-H···O12 2.08 Å | 11.31 |
| 5 | C1-N2-C4-O5 -61°; O5-C6-Si7-C8 -54°; C6-C11-O12-C13 91°; C11-O12-C13-C14 -173°; O12-C13-C14-N15 130°; hydrogen bond N20-H···O12 2.10 Å | 16.77 |